Bonds broken and formed (calculated, isolated molecules, 298.15 K, bond dissociation enthalpies in kcal/mol, ±0.5 kcal/mol)

CC(C)(C)C(C)(N)C#N + F → CC(N)(F)C#N + CC(C)C: ΔH 8.4 kcal/mol
  broken: C-C in CC(C)(C)C(C)(N)C#N 69.9, F-H in F 136.3
  formed: C-F in CC(N)(F)C#N 101.0, C-H in CC(C)C 96.8

CC(C)C(C)(N)C#N + ClCl → CC(C)(Cl)C(C)(N)C#N + Cl: ΔH -31.1 kcal/mol
  broken: C-H in CC(C)C(C)(N)C#N 97.8, Cl-Cl in ClCl 57.8
  formed: C-Cl in CC(C)(Cl)C(C)(N)C#N 83.7, H-Cl in Cl 103.0

CC(N)(C#N)B(O)O + N → CN + N#CC(N)B(O)O: ΔH 12.0 kcal/mol
  broken: C-C in CC(N)(C#N)B(O)O 63.1, N-H in N 107.2
  formed: C-N in CN 84.2, C-H in N#CC(N)B(O)O 74.1